Distorted molecules: computed forces (eV/Å, ±0.009) and positions (Å); atoms in the order of the SMILES, hydrogens last

**C[S@@](=O)/C=C/C=C/C=C/F**

Energy above the relaxed shape: 4.420 eV

19
forces, positions
C -3.236 2.756 3.028 1.722 1.126 3.352
S -2.938 0.679 3.289 1.118 -0.487 2.991
O 2.367 -0.740 -1.476 -0.344 -0.378 3.521
C 0.456 -0.821 -3.976 1.197 -0.286 1.326
C 4.827 1.710 -3.194 0.014 -0.421 0.611
C 3.325 -1.488 -1.140 0.022 -0.229 -0.880
C -3.378 -0.113 14.864 -0.991 -0.319 -1.774
C -3.016 -0.255 -15.022 -0.944 -0.330 -3.005
C 6.790 0.427 5.273 -2.203 -0.413 -3.775
F 0.881 0.132 -6.220 -2.314 -0.373 -5.000
H 0.736 -0.251 -2.944 1.583 1.239 4.556
H 2.762 0.337 -0.386 2.685 1.174 3.015
H 0.926 -2.544 0.849 1.126 2.054 2.874
H -2.872 -0.090 1.075 2.307 -0.256 0.852
H -2.792 -0.251 1.435 -0.833 -0.314 1.155
H -1.337 0.582 2.682 1.003 -0.342 -1.588
H 1.557 0.241 -2.473 -1.988 -0.410 -1.084
H -1.119 -0.033 1.189 -0.013 -0.276 -3.658
H -3.937 -0.279 3.146 -3.127 -0.457 -3.441

**O=[N+]([O-])NC(=S)NCO**

Energy above the relaxed shape: 3.566 eV

14
forces, positions
O 1.210 1.721 1.566 2.483 -0.104 -0.472
N -2.551 -1.195 0.492 2.409 0.651 0.527
O 0.914 -0.374 -1.314 3.236 1.237 1.191
N 0.430 -2.962 -4.052 1.121 0.778 1.148
C 8.186 0.446 -0.838 -0.174 0.303 0.676
S -6.687 1.927 4.644 -1.360 0.588 1.535
N -5.734 -4.095 -3.605 -0.037 -0.430 -0.350
C 2.977 10.553 -1.534 -1.445 -1.107 -0.874
O 5.059 -9.900 -8.175 -2.303 0.031 -1.468
H -0.118 2.942 3.150 1.223 1.428 1.812
H 1.192 0.192 -0.201 0.758 -0.665 -0.874
H 1.316 -3.224 -4.403 -1.120 -1.637 -1.614
H -3.125 -3.033 5.228 -1.970 -1.517 -0.197
H -3.070 7.001 9.042 -2.525 0.541 -0.861